Vibrations (calculated, isolated molecules, harmonic):

CSc1cc(OC(=O)[C@H]2CC[C@@H](C)[C@@H]2C(C)=O)c(C=O)nn1, C15H18N2O4S:

Vibrational wavenumbers, cm⁻¹: 8, 24, 40, 42, 50, 68, 78, 111, 116, 128, 146, 156, 163, 171, 187, 207, 212, 234, 240, 246, 287, 297, 344, 360, 384, 406, 440, 456, 463, 515, 536, 568, 585, 604, 616, 625, 685, 723, 737, 752, 781, 791, 841, 869, 875, 913, 921, 943, 955, 972, 984, 984, 990, 996, 1016, 1020, 1049, 1076, 1089, 1110, 1136, 1149, 1163, 1175, 1190, 1214, 1231, 1232, 1258, 1270, 1277, 1312, 1327, 1349, 1354, 1364, 1371, 1390, 1400, 1402, 1413, 1420, 1424, 1464, 1472, 1480, 1487, 1497, 1502, 1510, 1510, 1560, 1628, 1755, 1767, 1821, 2999, 3020, 3028, 3040, 3045, 3053, 3060, 3067, 3070, 3098, 3104, 3114, 3117, 3126, 3162, 3166, 3175, 3206
Zero-point energy: 197.4 kcal/mol
Entropy at 298.15 K (vibrations below 60 cm^-1 counted as 60): 658.4 J/(mol K)
Rotational constants (GHz): 0.584, 0.124, 0.109

N#Cc1ccc(/C=C/OCC(F)F)cc1, C11H9F2NO:

Vibrational wavenumbers, cm⁻¹: 26, 32, 56, 76, 110, 125, 152, 182, 209, 270, 319, 370, 406, 414, 460, 476, 500, 551, 558, 589, 608, 657, 735, 768, 817, 848, 863, 891, 939, 964, 976, 988, 1030, 1038, 1128, 1132, 1146, 1171, 1198, 1209, 1227, 1270, 1278, 1305, 1332, 1349, 1354, 1372, 1409, 1443, 1471, 1507, 1548, 1602, 1658, 1695, 2278, 3034, 3090, 3117, 3184, 3192, 3193, 3210, 3211, 3215
Zero-point energy: 112.3 kcal/mol
Entropy at 298.15 K (vibrations below 60 cm^-1 counted as 60): 493.9 J/(mol K)
Rotational constants (GHz): 2.810, 0.166, 0.159

N#Cc1ccc(/C=C\OCC(F)F)cc1, C11H9F2NO:

Vibrational wavenumbers, cm⁻¹: 16, 32, 54, 64, 102, 113, 153, 222, 245, 272, 310, 389, 408, 410, 447, 501, 522, 548, 573, 582, 651, 680, 732, 768, 786, 832, 852, 863, 914, 936, 977, 994, 1018, 1040, 1120, 1132, 1142, 1164, 1178, 1200, 1226, 1232, 1271, 1314, 1328, 1349, 1358, 1408, 1437, 1450, 1461, 1499, 1547, 1598, 1657, 1707, 2278, 3058, 3113, 3142, 3177, 3185, 3197, 3204, 3210, 3245
Zero-point energy: 112.4 kcal/mol
Entropy at 298.15 K (vibrations below 60 cm^-1 counted as 60): 493.7 J/(mol K)
Rotational constants (GHz): 1.688, 0.207, 0.194